# Calculated conformers of CC(C)C[C@H](F)S(C)(=O)=O (gas phase, atoms numbered as in the SMILES, hydrogens last, from a machine-learned potential, ±0.4 kJ/mol)

| conformer | shape | ΔE (kJ/mol) |
| --- | --- | --- |
| 1 | C1-C2-C4-C5 -65°; C2-C4-C5-F6 -63°; C4-C5-S7-C8 173° | 0.00 |
| 2 | C1-C2-C4-C5 180°; C2-C4-C5-F6 -179°; C4-C5-S7-C8 162° | 1.78 |
| 3 | C1-C2-C4-C5 61°; C2-C4-C5-F6 -79°; C4-C5-S7-C8 172° | 3.24 |
| 4 | C1-C2-C4-C5 -59°; C2-C4-C5-F6 -60°; C4-C5-S7-C8 67° | 3.90 |
| 5 | C1-C2-C4-C5 139°; C2-C4-C5-F6 -172°; C4-C5-S7-C8 165° | 11.20 |